## Computed dissociation curves (isolated molecules, molecules kept rigid in the shapes that they have in contact, zero with the same shapes far apart, from a machine-learned potential, ±0.1 kcal/mol)

### cyclobutane, C1CCC1 and methyl formate, COC=O, C···C

distance (Å): interaction energy (kcal/mol)
- 3.35: -0.7
- 3.55: -2.0
- 3.75: -2.3
- 3.95: -2.1
- 4.15: -1.8
- 4.45: -1.3
- 4.75: -0.9
- 5.25: -0.5
- 5.75: -0.3
- 6.75: -0.1
- 7.75: -0.1
- 9.75: 0.0

### C[S@@](=O)C1C=C1 and ethanol, CCO, O···H

- 1.47: -5.7
- 1.67: -9.9
- 1.87: -10.8
- 2.07: -10.3
- 2.27: -9.3
- 2.57: -7.5
- 2.87: -5.9
- 3.37: -3.8
- 3.87: -2.4
- 4.87: -1.0
- 5.87: -0.5
- 7.87: -0.2

### O[C@@H](S)Cl and acetylene, C#C, S···C

- 3.42: -2.6
- 3.62: -4.0
- 3.82: -4.3
- 4.02: -4.1
- 4.22: -3.7
- 4.52: -2.9
- 4.82: -2.2
- 5.32: -1.3
- 5.82: -0.8
- 6.82: -0.3
- 7.82: -0.1
- 9.82: 0.0

### ammonium, [NH4+] and formamide, NC=O, H···O

- 1.13: -16.0
- 1.33: -30.4
- 1.53: -33.3
- 1.73: -31.8
- 1.93: -28.7
- 2.23: -23.7
- 2.53: -19.4
- 3.03: -14.3
- 3.53: -11.0
- 4.53: -7.2
- 5.53: -5.1
- 7.53: -3.0

### N/N=C/C(=O)O and fluoroform, FC(F)F, O···C

- 2.64: -2.6
- 2.84: -4.9
- 3.04: -5.4
- 3.24: -5.1
- 3.44: -4.6
- 3.74: -3.7
- 4.04: -2.9
- 4.54: -1.9
- 5.04: -1.3
- 6.04: -0.7
- 7.04: -0.4
- 9.04: -0.2

### O=CC[C@@H]1CO1 and methyl formate, COC=O, C···O

- 2.71: -2.4
- 2.91: -4.8
- 3.11: -5.3
- 3.31: -5.0
- 3.51: -4.5
- 3.81: -3.5
- 4.11: -2.7
- 4.61: -1.8
- 5.11: -1.2
- 6.11: -0.6
- 7.11: -0.4
- 9.11: -0.2